Computed bond dissociation enthalpy by substituent (gas phase, 298.15 K, machine-learned potential, ±2 kJ/mol)

substituent: molecule | product | bond dissociation enthalpy (kJ/mol)
tert-butyl: CC(=O)NCN(C=O)CC(C)(C)C | CC(=O)NCN([C]=O)CC(C)(C)C + [H] | 398.7
silyl: CC(=O)NCN(C=O)C[SiH3] | CC(=O)NCN([C]=O)C[SiH3] + [H] | 398.6
H: CC(=O)NCN(C)C=O | CC(=O)NCN(C)[C]=O + [H] | 398.6
cyanomethyl: CC(=O)NCN(C=O)CCC#N | CC(=O)NCN([C]=O)CCC#N + [H] | 395.9
acetyl: CC(=O)CN(C=O)CNC(C)=O | CC(=O)CN([C]=O)CNC(C)=O + [H] | 399.7
aminomethyl: CC(=O)NCN(C=O)CCN | CC(=O)NCN([C]=O)CCN + [H] | 399.6